Computed enthalpies of isomers (isolated molecules, 298.15 K)

C13H13FO2 (±3 kJ/mol)

isomer,ΔH relative to the lowest isomer listed (kJ/mol)
C=CC[C@H]1COC(=O)[C@@H]1c1ccc(F)cc1,0.0
CC(=O)O[C@H]1C[C@H]1/C=C/c1ccc(F)cc1,72.5

C11H13NO3S (±3 kJ/mol)

isomer,ΔH relative to the lowest isomer listed (kJ/mol)
CN(C)c1cc2ccc(S(C)(=O)=O)cc2o1,0.0
C=Cc1cccc(S(=O)(=O)NCC(C)=O)c1,0.0
CN(C)c1ccc2cc(S(C)(=O)=O)oc2c1,43.3
CS(=O)(=O)c1cc2c(cc1/C=N/O)CCC2,88.6
O/N=C/O[C@H](c1ccccc1)[C@@H]1OCCS1,151.3
C#C[C@H](OC(C)C)S(=O)(=O)c1cccnc1,205.5
O=[N+]([O-])/C=C/CSc1cccc(CCO)c1,246.4
O=C(/C=C/[C@@]12CC[C@@H]1CC2)[C@]1([N+](=O)[O-])CS1,466.1

C5H6BrF3O2 (±0.9 kJ/mol)

isomer,ΔH relative to the lowest isomer listed (kJ/mol)
FC(F)(F)OC[C@H](Br)[C@H]1CO1,0.0
FC(F)(F)OC[C@H](Br)[C@@H]1CO1,1.7

C19H35N4P (±1.4 kJ/mol)

isomer,ΔH relative to the lowest isomer listed (kJ/mol)
CP(C)NCn1nccc1C[C@H]1CCCCC[C@@]2(C)CCCN[C@@H]12,0.0
CP(C)NCn1nccc1C[C@H]1CCCCC[C@]2(C)CCCN[C@H]12,4.1
CP(C)NCn1nccc1C[C@H]1CCCCC[C@@]2(C)CCCN[C@H]12,7.0
CP(C)NCn1nccc1C[C@H]1CCCCC[C@]2(C)CCCN[C@@H]12,14.9